**Vibrations (computed, gas phase, harmonic)**

COc1c2c(cc3ncncc13)[C@H](C(C)C)NCC2, C15H19N3O

Frequencies (harmonic, cm-1): 26, 53, 74, 85, 101, 124, 146, 156, 194, 223, 227, 245, 260, 282, 297, 309, 325, 361, 370, 405, 445, 466, 501, 524, 541, 583, 601, 621, 662, 703, 726, 760, 789, 810, 849, 870, 904, 914, 930, 933, 950, 953, 962, 978, 1010, 1013, 1029, 1074, 1097, 1112, 1140, 1146, 1159, 1181, 1188, 1206, 1220, 1223, 1234, 1238, 1273, 1297, 1317, 1340, 1355, 1367, 1372, 1376, 1388, 1397, 1402, 1407, 1423, 1441, 1464, 1480, 1488, 1492, 1493, 1499, 1499, 1501, 1509, 1515, 1517, 1524, 1603, 1617, 1664, 2993, 3008, 3021, 3030, 3038, 3039, 3061, 3084, 3089, 3095, 3101, 3110, 3114, 3127, 3151, 3175, 3190, 3202, 3505
Zero-point energy: 847 kJ/mol
Entropy at 298.15 K (vibrations below 60 cm^-1 counted as 60): 550.7 J/(mol K)
Rotational constants (GHz): 0.605, 0.286, 0.214

O=C(OO)c1ccc(O)cc1, C7H6O4

Frequencies (harmonic, cm-1): 50, 90, 149, 185, 311, 322, 366, 377, 416, 418, 491, 493, 521, 630, 645, 706, 777, 830, 833, 862, 900, 920, 977, 990, 1032, 1118, 1130, 1189, 1199, 1306, 1312, 1345, 1371, 1472, 1505, 1558, 1643, 1664, 1772, 3179, 3209, 3214, 3223, 3502, 3839
Zero-point energy: 323 kJ/mol
Entropy at 298.15 K (vibrations below 60 cm^-1 counted as 60): 399.8 J/(mol K)
Rotational constants (GHz): 3.615, 0.572, 0.494

CO[C@](C)(O)Cc1ccncc1, C9H13NO2

Frequencies (harmonic, cm-1): 41, 74, 79, 127, 179, 223, 235, 272, 296, 337, 385, 397, 420, 432, 499, 508, 587, 652, 679, 751, 778, 825, 861, 887, 891, 955, 971, 982, 1004, 1009, 1078, 1093, 1107, 1112, 1136, 1186, 1216, 1238, 1242, 1247, 1262, 1291, 1321, 1372, 1394, 1440, 1446, 1472, 1480, 1492, 1501, 1515, 1526, 1531, 1608, 1648, 3030, 3058, 3064, 3103, 3119, 3145, 3145, 3148, 3169, 3174, 3189, 3207, 3781
Zero-point energy: 554 kJ/mol
Entropy at 298.15 K (vibrations below 60 cm^-1 counted as 60): 444.7 J/(mol K)
Rotational constants (GHz): 1.943, 0.583, 0.526

CC(=O)O[C@H]1C(=O)N[C@@H]1OC(C)=O, C7H9NO5

Frequencies (harmonic, cm-1): 50, 53, 67, 84, 94, 103, 117, 163, 179, 244, 279, 352, 357, 432, 485, 538, 557, 605, 609, 639, 716, 760, 783, 850, 910, 933, 1013, 1017, 1029, 1067, 1074, 1075, 1085, 1154, 1198, 1214, 1258, 1280, 1299, 1369, 1383, 1409, 1414, 1424, 1480, 1480, 1487, 1488, 1802, 1814, 1885, 3068, 3069, 3141, 3144, 3145, 3149, 3186, 3186, 3635
Zero-point energy: 436 kJ/mol
Entropy at 298.15 K (vibrations below 60 cm^-1 counted as 60): 487.3 J/(mol K)
Rotational constants (GHz): 1.518, 0.466, 0.417

FC(F)(F)Oc1nc(Oc2cnsc2)n[nH]1, C6H3F3N4O2S

Frequencies (harmonic, cm-1): 19, 32, 46, 71, 79, 131, 216, 275, 293, 309, 358, 395, 419, 428, 473, 498, 559, 625, 629, 645, 700, 709, 729, 755, 783, 797, 804, 843, 883, 894, 940, 991, 1040, 1108, 1154, 1168, 1228, 1247, 1278, 1301, 1319, 1403, 1414, 1443, 1526, 1583, 1610, 1629, 3215, 3294, 3686
Zero-point energy: 287 kJ/mol
Entropy at 298.15 K (vibrations below 60 cm^-1 counted as 60): 486.0 J/(mol K)
Rotational constants (GHz): 1.905, 0.175, 0.165